# Vibrations, calculated (isolated molecules, harmonic)

## NN[C@]1(NC(=O)C2CCCCC2)C[C@H](C=O)[C@@H]1Br, C12H20BrN3O2

Vibrational wavenumbers, cm⁻¹: 11, 32, 56, 65, 86, 89, 106, 141, 148, 166, 199, 215, 226, 234, 295, 311, 322, 340, 351, 370, 420, 433, 440, 480, 494, 512, 584, 623, 678, 714, 762, 769, 781, 802, 814, 835, 867, 881, 897, 910, 911, 946, 954, 966, 986, 1015, 1054, 1062, 1066, 1068, 1094, 1101, 1103, 1120, 1147, 1153, 1180, 1194, 1208, 1210, 1244, 1258, 1270, 1290, 1292, 1305, 1327, 1331, 1334, 1363, 1366, 1376, 1376, 1389, 1392, 1414, 1418, 1467, 1489, 1491, 1495, 1499, 1512, 1519, 1535, 1677, 1719, 1761, 2969, 3012, 3016, 3017, 3025, 3032, 3035, 3074, 3076, 3078, 3083, 3088, 3095, 3114, 3175, 3185, 3462, 3529, 3583, 3640
Zero-point energy: 8.815 eV
Entropy at 298.15 K (vibrations below 60 cm^-1 counted as 60): 582.9 J/(mol K)
Rotational constants (GHz): 0.623, 0.163, 0.146

## NN[C@]1(NC(=O)C2CCCCC2)C[C@@H](C=O)[C@H]1Br, C12H20BrN3O2

Vibrational wavenumbers, cm⁻¹: 14, 34, 37, 59, 78, 84, 108, 148, 166, 172, 180, 213, 232, 245, 255, 285, 295, 337, 360, 368, 389, 439, 444, 467, 477, 512, 577, 631, 690, 702, 761, 769, 797, 802, 837, 852, 870, 878, 910, 912, 934, 945, 947, 964, 999, 1023, 1054, 1064, 1067, 1071, 1094, 1110, 1120, 1127, 1147, 1163, 1184, 1197, 1209, 1214, 1223, 1246, 1274, 1281, 1290, 1305, 1310, 1327, 1334, 1349, 1362, 1368, 1376, 1389, 1392, 1413, 1416, 1484, 1489, 1491, 1494, 1499, 1508, 1512, 1546, 1671, 1722, 1775, 2943, 3010, 3017, 3018, 3026, 3031, 3036, 3073, 3074, 3078, 3079, 3082, 3083, 3089, 3156, 3170, 3462, 3478, 3586, 3643
Zero-point energy: 8.803 eV
Entropy at 298.15 K (vibrations below 60 cm^-1 counted as 60): 585.1 J/(mol K)
Rotational constants (GHz): 0.575, 0.200, 0.164